Heats of reaction, calculated (gas phase, 298.15 K, ±0.019 to 0.04 eV)

reaction: type; heat of reaction (eV)
Clc1nnc(Br)s1 + Cl (hydrogen chloride) -> Clc1nnc(Cl)s1 + Br (hydrogen bromide): exchange of bromine for chlorine; 0.058
C#Cc1ccc(S(C)(=O)=O)[nH]1 + [H][H] (hydrogen) -> C=Cc1ccc(S(C)(=O)=O)[nH]1: hydrogenation of the C#C bond to C=C; -1.852
NC(=O)COC(=O)C(N)C=O + [H][H] (hydrogen) -> NC(=O)COC(=O)C(N)CO: hydrogenation of the C=O bond; -0.950
C#CCCOC(=O)C=CCO + ClCl (chlorine) -> C#CCC(Cl)OC(=O)C=CCO + Cl (hydrogen chloride): chlorination of a saturated carbon; -1.291
O=C(CCF)C(=O)CB(O)O + O (water) -> O=C(CCF)C(O)(O)CB(O)O: hydration of the carbonyl group; -0.347
COC(=O)c1ccc2ccc(C=O)cc2n1 + O[N+](=O)[O-] (nitric acid) -> COC(=O)c1nc2cc(C=O)ccc2cc1[N+](=O)[O-] + O (water): nitration of the aromatic ring with nitric acid; -0.944
C#CC[SiH3] + ClCl (chlorine) -> C#CC([SiH3])Cl + Cl (hydrogen chloride): chlorination of a saturated carbon; -1.020
CC(=O)OCC(=O)COC(C)=O + CN (methylamine) -> CN=C(COC(C)=O)COC(C)=O + O (water): imine formation with methylamine; -0.066
NCc1cccc(C(=O)OCC2CC2)c1 + [H][H] (hydrogen) -> CCCCOC(=O)c1cccc(CN)c1: opening of the three-membered ring with hydrogen; -1.571
CC(=O)CC=Cc1cccc(C(C)=O)c1 + Br (hydrogen bromide) -> CC(=O)CC(Br)Cc1cccc(C(C)=O)c1: addition of hydrogen bromide to the C=C bond; -0.754
N#CCS(=O)(=O)NCBr + ClCl (chlorine) -> N#CCS(=O)(=O)NC(Cl)Br + Cl (hydrogen chloride): chlorination of a saturated carbon; -1.006
C=CC=NOC + C (methane) -> C=CC (propene) + C=NOC: exchange of groups with methane; 0.423